Calculated electron affinities of radicals (isolated molecules, 298.15 K, ±0.02 eV)

radical: anion; electron affinity (eV)
- CN(C)[CH]C(=O)Nc1cccc(S)c1: CN(C)[CH-]C(=O)Nc1cccc(S)c1; 1.762
- CN(C)CC(=O)[N]c1cccc(S)c1: CN(C)CC(=O)[N-]c1cccc(S)c1; 2.978
- CN(C)CC(=O)Nc1cccc([S])c1: CN(C)CC(=O)Nc1cccc([S-])c1; 2.461
- [O]c1ccc(C(F)(F)F)nc1: [O-]c1ccc(C(F)(F)F)nc1; 3.178
- CC([O])=Cc1ccc(F)cc1: CC([O-])=Cc1ccc(F)cc1; 2.142
- C=CCC([O])C=CC(=O)C(C)C: C=CCC([O-])C=CC(=O)C(C)C; 2.654
- C=CCC(O)C=CC(=O)[C](C)C: C=CCC(O)C=CC(=O)[C-](C)C; 2.141
- COC(=O)[C]1CC(=O)OC1=O: COC(=O)[C-]1CC(=O)OC1=O; 3.392
- COC(=O)C1[CH]C(=O)OC1=O: COC(=O)C1[CH-]C(=O)OC1=O; 2.873
- O=C[CH]C(O)O: O=C[CH-]C(O)O; 2.607
- [O]C(O)CC=O: O=CCC([O-])O; 2.875
- [CH2]C(=O)C1(C=Nc2ccncn2)CCCC(F)O1: [CH2-]C(=O)C1(C=Nc2ccncn2)CCCC(F)O1; 2.447
- [CH2]C(=O)NC=CCC#N: [CH2-]C(=O)NC=CCC#N; 2.154
- CC(=O)[N]C=CCC#N: CC(=O)[N-]C=CCC#N; 2.865
- CC(=O)NC=C[CH]C#N: CC(=O)NC=C[CH-]C#N; 1.864